**Computed proton affinities (isolated molecules, 298.15 K, ±0.02 eV)**

CSc1cscc1C(F)(F)F:

ion formed,atom,proton affinity (eV)
C[SH+]c1cscc1C(F)(F)F,S,8.527

COC(=O)C1CCC(=O)C(C(C)(C)C)C1:

ion formed,atom,proton affinity (eV)
COC(=O)C1CCC(=[OH+])C(C(C)(C)C)C1,O,8.854
COC(=[OH+])C1CCC(=O)C(C(C)(C)C)C1,O,8.568

CC(=O)Oc1cccc(CCS(C)(=O)=O)c1:

ion formed,atom,proton affinity (eV)
CC(=[OH+])Oc1cccc(CCS(C)(=O)=O)c1,O,9.168
CC(=O)Oc1cccc(CCS(C)(=O)=[OH+])c1,O,9.146
CC(=O)[OH+]c1cccc(CCS(C)(=O)=O)c1,O,8.024

C#Cc1cnccc1CO:

ion formed,atom,proton affinity (eV)
C#Cc1c[nH+]ccc1CO,N,9.776
C#Cc1cnccc1C[OH2+],O,8.247

CSC1CC(=O)N(S(C)(=O)=O)C1:

ion formed,atom,proton affinity (eV)
CSC1CC(=[OH+])N(S(C)(=O)=O)C1,O,9.001
C[SH+]C1CC(=O)N(S(C)(=O)=O)C1,S,8.685

N#CC(N)CB(O)O:

ion formed,atom,proton affinity (eV)
N#CC([NH3+])CB(O)O,N,9.207
[NH+]#CC(N)CB(O)O,N,8.495

COC(=O)c1ccc2ccc(C(C)=O)nc2c1:

ion formed,atom,proton affinity (eV)
COC(=O)c1ccc2ccc(C(C)=O)[nH+]c2c1,N,9.762
COC(=O)c1ccc2ccc(C(C)=[OH+])nc2c1,O,9.118
COC(=[OH+])c1ccc2ccc(C(C)=O)nc2c1,O,8.720
C[OH+]C(=O)c1ccc2ccc(C(C)=O)nc2c1,O,7.824

C=CC(CO)NC(=O)c1ccccc1:

ion formed,atom,proton affinity (eV)
C=CC(CO)NC(=[OH+])c1ccccc1,O,9.763